Vibrations, computed (gas phase, harmonic)

**CCO[C@@H]1C[C@@H](C#N)CC[C@@H](C(F)F)[C@@H]1CCO, C13H21F2NO2**

Harmonic vibrations (cm^-1): 33, 51, 62, 69, 82, 91, 114, 143, 155, 161, 187, 200, 226, 246, 257, 280, 297, 320, 332, 368, 412, 428, 442, 457, 491, 547, 568, 578, 586, 600, 684, 734, 785, 800, 811, 851, 892, 897, 906, 941, 950, 967, 994, 1025, 1026, 1047, 1075, 1086, 1103, 1110, 1119, 1131, 1147, 1157, 1169, 1190, 1205, 1210, 1229, 1240, 1254, 1267, 1312, 1318, 1332, 1342, 1358, 1360, 1373, 1381, 1387, 1391, 1397, 1403, 1420, 1421, 1424, 1426, 1429, 1440, 1450, 1478, 1491, 1497, 1502, 1505, 1512, 1513, 1521, 2286, 3017, 3019, 3029, 3032, 3036, 3038, 3044, 3045, 3057, 3063, 3066, 3076, 3081, 3088, 3092, 3094, 3098, 3114, 3124, 3132, 3764
Zero-point energy: 882.6 kJ/mol
Entropy at 298.15 K (vibrations below 60 cm^-1 counted as 60): 579.3 J/(mol K)
Rotational constants (GHz): 0.425, 0.370, 0.317

**CCO[C@H]1C[C@@H](C(=O)N[C@@H]2C[C@@H](NO)C[C@@H]2C)C1, C13H24N2O3**

Harmonic vibrations (cm^-1): 5, 16, 34, 50, 61, 71, 88, 98, 136, 150, 164, 195, 202, 226, 250, 264, 274, 311, 320, 338, 363, 387, 407, 442, 462, 480, 507, 525, 544, 622, 685, 736, 769, 812, 823, 826, 830, 878, 896, 910, 912, 929, 946, 952, 973, 995, 1006, 1034, 1048, 1054, 1066, 1085, 1093, 1120, 1125, 1130, 1152, 1157, 1177, 1186, 1191, 1220, 1220, 1231, 1235, 1246, 1260, 1272, 1284, 1299, 1305, 1308, 1321, 1338, 1351, 1355, 1364, 1381, 1394, 1401, 1406, 1410, 1422, 1445, 1478, 1482, 1489, 1493, 1496, 1499, 1507, 1509, 1509, 1533, 1541, 1734, 2986, 2998, 3023, 3030, 3030, 3041, 3046, 3049, 3050, 3060, 3066, 3076, 3079, 3098, 3108, 3115, 3126, 3130, 3132, 3136, 3145, 3466, 3652, 3840
Zero-point energy: 973.2 kJ/mol
Entropy at 298.15 K (vibrations below 60 cm^-1 counted as 60): 607.0 J/(mol K)
Rotational constants (GHz): 1.103, 0.141, 0.134

**CCO[C@@H]1C[C@@H](C(=O)O)OC[C@@H]1Cc1ccncc1/C=N\O, C15H20N2O5**

Harmonic vibrations (cm^-1): 19, 30, 43, 47, 61, 63, 85, 92, 124, 135, 149, 176, 202, 211, 234, 237, 279, 299, 310, 345, 365, 403, 422, 436, 449, 470, 496, 511, 530, 565, 587, 598, 611, 627, 674, 694, 735, 742, 762, 801, 815, 840, 846, 867, 886, 889, 896, 934, 942, 950, 962, 978, 1000, 1018, 1021, 1068, 1088, 1099, 1101, 1112, 1143, 1144, 1166, 1180, 1200, 1207, 1226, 1234, 1253, 1259, 1274, 1278, 1287, 1307, 1322, 1334, 1339, 1350, 1370, 1376, 1384, 1386, 1390, 1398, 1411, 1417, 1426, 1431, 1438, 1480, 1496, 1498, 1507, 1509, 1527, 1530, 1606, 1636, 1696, 1845, 3017, 3021, 3022, 3025, 3042, 3045, 3057, 3065, 3097, 3113, 3118, 3122, 3124, 3129, 3161, 3165, 3172, 3196, 3696, 3835
Zero-point energy: 911.6 kJ/mol
Entropy at 298.15 K (vibrations below 60 cm^-1 counted as 60): 628.9 J/(mol K)
Rotational constants (GHz): 0.439, 0.180, 0.143

**CCO[C@@H]1C[C@@H](C(=O)O)OC[C@H]1Cc1ccncc1/C=N/O, C15H20N2O5**

Harmonic vibrations (cm^-1): 14, 30, 46, 48, 60, 77, 93, 104, 123, 137, 154, 170, 207, 223, 230, 260, 287, 308, 314, 338, 348, 386, 392, 414, 429, 439, 463, 476, 485, 520, 538, 549, 578, 628, 652, 679, 684, 762, 774, 800, 826, 839, 858, 861, 878, 898, 915, 945, 956, 971, 988, 988, 1002, 1021, 1048, 1058, 1084, 1095, 1107, 1137, 1142, 1151, 1163, 1175, 1194, 1208, 1218, 1234, 1241, 1270, 1275, 1280, 1297, 1303, 1306, 1316, 1328, 1338, 1346, 1360, 1368, 1395, 1398, 1407, 1419, 1429, 1439, 1447, 1451, 1491, 1497, 1505, 1511, 1522, 1526, 1533, 1601, 1633, 1674, 1826, 2959, 2995, 3036, 3040, 3043, 3049, 3063, 3067, 3076, 3121, 3126, 3127, 3129, 3141, 3172, 3178, 3189, 3200, 3765, 3838
Zero-point energy: 910.5 kJ/mol
Entropy at 298.15 K (vibrations below 60 cm^-1 counted as 60): 627.7 J/(mol K)
Rotational constants (GHz): 0.397, 0.215, 0.176